## Computed conformers (isolated molecules, atoms numbered as in the SMILES, hydrogens last, from a machine-learned potential, ±0.1 kcal/mol)

### c1cnc(OC[C@@]23CCNCN[C@H]2O[C@@H]2OCSC[C@H]23)nc1

{"conformer": "1", "shape": "N3-C4-O5-C6 -175°; C4-O5-C6-C7 -106°; O5-C6-C7-C8 57°; O14 on C15 equatorial; C7 on C20 equatorial", "delta_e_kcal_per_mol": 0.00}
{"conformer": "2", "shape": "N3-C4-O5-C6 -2°; C4-O5-C6-C7 179°; O5-C6-C7-C8 64°; O14 on C15 equatorial; C7 on C20 equatorial", "delta_e_kcal_per_mol": 1.31}
{"conformer": "3", "shape": "N3-C4-O5-C6 0°; C4-O5-C6-C7 177°; O5-C6-C7-C8 178°; O14 on C15 equatorial; C7 on C20 equatorial", "delta_e_kcal_per_mol": 1.99}
{"conformer": "4", "shape": "N3-C4-O5-C6 180°; C4-O5-C6-C7 -115°; O5-C6-C7-C8 72°; O14 on C15 equatorial; C7 on C20 equatorial", "delta_e_kcal_per_mol": 3.08}
{"conformer": "5", "shape": "N3-C4-O5-C6 -1°; C4-O5-C6-C7 -180°; O5-C6-C7-C8 60°", "delta_e_kcal_per_mol": 4.38}

### O=C(O)C[C@@H]1O[C@H]1c1cccs1

{"conformer": "1", "shape": "O1-C2-O3-H13 0°; O1-C2-C4-C5 -21°; C2-C4-C5-O6 -85°; O6-C7-C8-C9 14°", "delta_e_kcal_per_mol": 0.00}
{"conformer": "2", "shape": "O1-C2-O3-H13 0°; O1-C2-C4-C5 -2°; C2-C4-C5-O6 163°; O6-C7-C8-C9 11°", "delta_e_kcal_per_mol": 0.03}
{"conformer": "3", "shape": "O1-C2-O3-H13 0°; O1-C2-C4-C5 3°; C2-C4-C5-O6 164°; O6-C7-C8-C9 108°", "delta_e_kcal_per_mol": 0.34}
{"conformer": "4", "shape": "O1-C2-O3-H13 0°; O1-C2-C4-C5 117°; C2-C4-C5-O6 160°; O6-C7-C8-C9 11°", "delta_e_kcal_per_mol": 0.52}
{"conformer": "5", "shape": "O1-C2-O3-H13 -1°; O1-C2-C4-C5 137°; C2-C4-C5-O6 -74°; O6-C7-C8-C9 15°", "delta_e_kcal_per_mol": 0.53}

### CS[C@@]1(S(C)(=O)=O)N[C@@H](/N=C/c2nnon2)S[C@@H]1F

{"conformer": "1", "shape": "C1-S2-C3-S4 78°; S2-C3-S4-C5 42°; N8-C9-N10-C11 -7°; N10-C11-C12-N13 0°; hydrogen bond N8-H···O6 2.23 Å", "delta_e_kcal_per_mol": 0.00}
{"conformer": "2", "shape": "C1-S2-C3-S4 -80°; S2-C3-S4-C5 -72°; N8-C9-N10-C11 -142°; N10-C11-C12-N13 -2°; hydrogen bond N8-H···O6 2.22 Å", "delta_e_kcal_per_mol": 1.19}
{"conformer": "3", "shape": "C1-S2-C3-S4 -94°; S2-C3-S4-C5 47°; N8-C9-N10-C11 -145°; N10-C11-C12-N13 -4°; hydrogen bond N8-H···O7 2.17 Å", "delta_e_kcal_per_mol": 1.88}
{"conformer": "4", "shape": "C1-S2-C3-S4 74°; S2-C3-S4-C5 41°; N8-C9-N10-C11 -140°; N10-C11-C12-N13 0°; hydrogen bond N8-H···O6 2.20 Å", "delta_e_kcal_per_mol": 2.46}
{"conformer": "5", "shape": "C1-S2-C3-S4 74°; S2-C3-S4-C5 59°; N8-C9-N10-C11 -146°; N10-C11-C12-N13 -1°", "delta_e_kcal_per_mol": 3.20}

### Cc1cc2c(C)ncnc2c([C@@H](C)[C@@H]2C[C@@H](C(F)(F)F)N[C@@H]2Cl)n1

{"conformer": "1", "shape": "C10-C11-C12-C13 83°; C11-C12-C14-C15 171°; C15-C16-C17-F18 -68°", "delta_e_kcal_per_mol": 0.00}
{"conformer": "2", "shape": "C10-C11-C12-C13 -74°; C11-C12-C14-C15 162°; C15-C16-C17-F18 52°", "delta_e_kcal_per_mol": 2.37}
{"conformer": "3", "shape": "C10-C11-C12-C13 84°; C11-C12-C14-C15 -95°; C15-C16-C17-F18 173°", "delta_e_kcal_per_mol": 3.66}
{"conformer": "4", "shape": "C10-C11-C12-C13 160°; C11-C12-C14-C15 -105°; C15-C16-C17-F18 173°", "delta_e_kcal_per_mol": 3.88}

### Cc1cc2c(C)ncnc2c([C@@H](C)[C@@H]2C[C@@H](C(F)(F)F)N[C@H]2Cl)n1

{"conformer": "1", "shape": "C10-C11-C12-C13 146°; C11-C12-C14-C15 73°; C15-C16-C17-F18 -67°", "delta_e_kcal_per_mol": 0.00}
{"conformer": "2", "shape": "C10-C11-C12-C13 90°; C11-C12-C14-C15 169°; C15-C16-C17-F18 -67°", "delta_e_kcal_per_mol": 0.16}
{"conformer": "3", "shape": "C10-C11-C12-C13 132°; C11-C12-C14-C15 -178°; C15-C16-C17-F18 49°", "delta_e_kcal_per_mol": 0.43}
{"conformer": "4", "shape": "C10-C11-C12-C13 133°; C11-C12-C14-C15 170°; C15-C16-C17-F18 -63°", "delta_e_kcal_per_mol": 0.98}
{"conformer": "5", "shape": "C10-C11-C12-C13 131°; C11-C12-C14-C15 173°; C15-C16-C17-F18 57°", "delta_e_kcal_per_mol": 1.01}

### Cc1cc2c(C)ncnc2c([C@@H](C)[C@H]2C[C@@H](C(F)(F)F)N[C@@H]2Cl)n1

{"conformer": "1", "shape": "C10-C11-C12-C13 88°; C11-C12-C14-C15 58°; C15-C16-C17-F18 52°", "delta_e_kcal_per_mol": 0.00}
{"conformer": "2", "shape": "C10-C11-C12-C13 86°; C11-C12-C14-C15 59°; C15-C16-C17-F18 174°", "delta_e_kcal_per_mol": 0.01}
{"conformer": "3", "shape": "C10-C11-C12-C13 152°; C11-C12-C14-C15 169°; C15-C16-C17-F18 -66°", "delta_e_kcal_per_mol": 0.68}
{"conformer": "4", "shape": "C10-C11-C12-C13 -68°; C11-C12-C14-C15 50°; C15-C16-C17-F18 -67°", "delta_e_kcal_per_mol": 1.55}